Bond dissociation enthalpies, calculated (gas phase, 298.15 K, ±0.6 kcal/mol)

C#Cc1cc2ccc(Cc3ccccc3)cc2o1

{"bond": "C-H", "radicals_formed": "C#Cc1cc2ccc([CH]c3ccccc3)cc2o1 + hydrogen atom ([H])", "bond_dissociation_enthalpy_kcal_per_mol": 82.1}
{"bond": "C-C", "radicals_formed": "C#Cc1cc2ccc([CH2])cc2o1 + phenyl radical ([c]1ccccc1)", "bond_dissociation_enthalpy_kcal_per_mol": 89.5}
{"bond": "C-C", "radicals_formed": "C#Cc1cc2cc[c]cc2o1 + benzyl radical ([CH2]c1ccccc1)", "bond_dissociation_enthalpy_kcal_per_mol": 91.1}
{"bond": "C-H", "radicals_formed": "C#Cc1cc2ccc(Cc3c[c]ccc3)cc2o1 + hydrogen atom ([H])", "bond_dissociation_enthalpy_kcal_per_mol": 112.5}
{"bond": "C-H", "radicals_formed": "C#Cc1cc2ccc(Cc3[c]cccc3)cc2o1 + hydrogen atom ([H])", "bond_dissociation_enthalpy_kcal_per_mol": 112.6}
{"bond": "C-H", "radicals_formed": "C#Cc1cc2ccc(Cc3cc[c]cc3)cc2o1 + hydrogen atom ([H])", "bond_dissociation_enthalpy_kcal_per_mol": 112.9}
{"bond": "C-H", "radicals_formed": "C#Cc1cc2[c]cc(Cc3ccccc3)cc2o1 + hydrogen atom ([H])", "bond_dissociation_enthalpy_kcal_per_mol": 113.4}
{"bond": "C-H", "radicals_formed": "C#Cc1cc2c[c]c(Cc3ccccc3)cc2o1 + hydrogen atom ([H])", "bond_dissociation_enthalpy_kcal_per_mol": 113.5}
{"bond": "C-H", "radicals_formed": "C#Cc1cc2ccc(Cc3ccccc3)[c]c2o1 + hydrogen atom ([H])", "bond_dissociation_enthalpy_kcal_per_mol": 115.2}
{"bond": "C-H", "radicals_formed": "C#Cc1[c]c2ccc(Cc3ccccc3)cc2o1 + hydrogen atom ([H])", "bond_dissociation_enthalpy_kcal_per_mol": 120.6}
{"bond": "C-H", "radicals_formed": "[C]#Cc1cc2ccc(Cc3ccccc3)cc2o1 + hydrogen atom ([H])", "bond_dissociation_enthalpy_kcal_per_mol": 124.7}
{"bond": "C-C", "radicals_formed": "[C]#C + [c]1cc2ccc(Cc3ccccc3)cc2o1", "bond_dissociation_enthalpy_kcal_per_mol": 146.3}

C#Cc1cc2ccc(F)cc2o1

{"bond": "C-H", "radicals_formed": "C#Cc1cc2[c]cc(F)cc2o1 + hydrogen atom ([H])", "bond_dissociation_enthalpy_kcal_per_mol": 114.0}
{"bond": "C-H", "radicals_formed": "C#Cc1cc2c[c]c(F)cc2o1 + hydrogen atom ([H])", "bond_dissociation_enthalpy_kcal_per_mol": 115.7}
{"bond": "C-H", "radicals_formed": "C#Cc1cc2ccc(F)[c]c2o1 + hydrogen atom ([H])", "bond_dissociation_enthalpy_kcal_per_mol": 118.0}
{"bond": "C-H", "radicals_formed": "C#Cc1[c]c2ccc(F)cc2o1 + hydrogen atom ([H])", "bond_dissociation_enthalpy_kcal_per_mol": 120.8}
{"bond": "C-H", "radicals_formed": "[C]#Cc1cc2ccc(F)cc2o1 + hydrogen atom ([H])", "bond_dissociation_enthalpy_kcal_per_mol": 125.8}
{"bond": "C-F", "radicals_formed": "C#Cc1cc2cc[c]cc2o1 + fluorine atom ([F])", "bond_dissociation_enthalpy_kcal_per_mol": 126.1}
{"bond": "C-C", "radicals_formed": "[C]#C + Fc1ccc2c[c]oc2c1", "bond_dissociation_enthalpy_kcal_per_mol": 146.5}

C#Cc1cc2ccc(N(C)C)cc2o1

{"bond": "C-N", "radicals_formed": "C#Cc1cc2ccc([N]C)cc2o1 + methyl radical ([CH3])", "bond_dissociation_enthalpy_kcal_per_mol": 67.6}
{"bond": "C-H", "radicals_formed": "C#Cc1cc2ccc(N([CH2])C)cc2o1 + hydrogen atom ([H])", "bond_dissociation_enthalpy_kcal_per_mol": 90.0}
{"bond": "C-N", "radicals_formed": "C#Cc1cc2cc[c]cc2o1 + C[N]C", "bond_dissociation_enthalpy_kcal_per_mol": 94.6}
{"bond": "C-H", "radicals_formed": "C#Cc1cc2c[c]c(N(C)C)cc2o1 + hydrogen atom ([H])", "bond_dissociation_enthalpy_kcal_per_mol": 111.6}
{"bond": "C-H", "radicals_formed": "C#Cc1cc2[c]cc(N(C)C)cc2o1 + hydrogen atom ([H])", "bond_dissociation_enthalpy_kcal_per_mol": 113.2}
{"bond": "C-H", "radicals_formed": "C#Cc1cc2ccc(N(C)C)[c]c2o1 + hydrogen atom ([H])", "bond_dissociation_enthalpy_kcal_per_mol": 114.2}
{"bond": "C-H", "radicals_formed": "C#Cc1[c]c2ccc(N(C)C)cc2o1 + hydrogen atom ([H])", "bond_dissociation_enthalpy_kcal_per_mol": 120.3}
{"bond": "C-H", "radicals_formed": "[C]#Cc1cc2ccc(N(C)C)cc2o1 + hydrogen atom ([H])", "bond_dissociation_enthalpy_kcal_per_mol": 120.5}
{"bond": "C-C", "radicals_formed": "[C]#C + CN(C)c1ccc2c[c]oc2c1", "bond_dissociation_enthalpy_kcal_per_mol": 146.8}

C#Cc1cc2ccc(N)cc2o1

{"bond": "N-H", "radicals_formed": "C#Cc1cc2ccc([NH])cc2o1 + hydrogen atom ([H])", "bond_dissociation_enthalpy_kcal_per_mol": 88.8}
{"bond": "C-N", "radicals_formed": "C#Cc1cc2cc[c]cc2o1 + amino radical ([NH2])", "bond_dissociation_enthalpy_kcal_per_mol": 104.1}
{"bond": "C-H", "radicals_formed": "C#Cc1cc2[c]cc(N)cc2o1 + hydrogen atom ([H])", "bond_dissociation_enthalpy_kcal_per_mol": 113.5}
{"bond": "C-H", "radicals_formed": "C#Cc1cc2c[c]c(N)cc2o1 + hydrogen atom ([H])", "bond_dissociation_enthalpy_kcal_per_mol": 113.8}
{"bond": "C-H", "radicals_formed": "C#Cc1cc2ccc(N)[c]c2o1 + hydrogen atom ([H])", "bond_dissociation_enthalpy_kcal_per_mol": 116.0}
{"bond": "C-H", "radicals_formed": "C#Cc1[c]c2ccc(N)cc2o1 + hydrogen atom ([H])", "bond_dissociation_enthalpy_kcal_per_mol": 120.4}
{"bond": "C-H", "radicals_formed": "[C]#Cc1cc2ccc(N)cc2o1 + hydrogen atom ([H])", "bond_dissociation_enthalpy_kcal_per_mol": 121.8}
{"bond": "C-C", "radicals_formed": "[C]#C + Nc1ccc2c[c]oc2c1", "bond_dissociation_enthalpy_kcal_per_mol": 146.7}

C#Cc1cc2ccc(O)cc2o1

{"bond": "O-H", "radicals_formed": "C#Cc1cc2ccc([O])cc2o1 + hydrogen atom ([H])", "bond_dissociation_enthalpy_kcal_per_mol": 83.7}
{"bond": "C-O", "radicals_formed": "C#Cc1cc2cc[c]cc2o1 + hydroxyl radical ([OH])", "bond_dissociation_enthalpy_kcal_per_mol": 111.2}
{"bond": "C-H", "radicals_formed": "C#Cc1cc2[c]cc(O)cc2o1 + hydrogen atom ([H])", "bond_dissociation_enthalpy_kcal_per_mol": 113.7}
{"bond": "C-H", "radicals_formed": "C#Cc1cc2c[c]c(O)cc2o1 + hydrogen atom ([H])", "bond_dissociation_enthalpy_kcal_per_mol": 113.9}
{"bond": "C-H", "radicals_formed": "C#Cc1cc2ccc(O)[c]c2o1 + hydrogen atom ([H])", "bond_dissociation_enthalpy_kcal_per_mol": 116.1}
{"bond": "C-H", "radicals_formed": "C#Cc1[c]c2ccc(O)cc2o1 + hydrogen atom ([H])", "bond_dissociation_enthalpy_kcal_per_mol": 120.6}
{"bond": "C-H", "radicals_formed": "[C]#Cc1cc2ccc(O)cc2o1 + hydrogen atom ([H])", "bond_dissociation_enthalpy_kcal_per_mol": 123.8}
{"bond": "C-C", "radicals_formed": "[C]#C + Oc1ccc2c[c]oc2c1", "bond_dissociation_enthalpy_kcal_per_mol": 146.6}

C#Cc1cc2ccc(OC(C)=O)cc2o1

{"bond": "C-O", "radicals_formed": "C#Cc1cc2ccc([O])cc2o1 + acetyl radical (C[C]=O)", "bond_dissociation_enthalpy_kcal_per_mol": 72.2}
{"bond": "C-C", "radicals_formed": "C#Cc1cc2ccc(O[C]=O)cc2o1 + methyl radical ([CH3])", "bond_dissociation_enthalpy_kcal_per_mol": 94.0}
{"bond": "C-H", "radicals_formed": "C#Cc1cc2ccc(OC([CH2])=O)cc2o1 + hydrogen atom ([H])", "bond_dissociation_enthalpy_kcal_per_mol": 98.5}
{"bond": "C-O", "radicals_formed": "C#Cc1cc2cc[c]cc2o1 + CC([O])=O", "bond_dissociation_enthalpy_kcal_per_mol": 99.7}
{"bond": "C-H", "radicals_formed": "C#Cc1cc2[c]cc(OC(C)=O)cc2o1 + hydrogen atom ([H])", "bond_dissociation_enthalpy_kcal_per_mol": 113.9}
{"bond": "C-H", "radicals_formed": "C#Cc1cc2c[c]c(OC(C)=O)cc2o1 + hydrogen atom ([H])", "bond_dissociation_enthalpy_kcal_per_mol": 114.4}
{"bond": "C-H", "radicals_formed": "C#Cc1cc2ccc(OC(C)=O)[c]c2o1 + hydrogen atom ([H])", "bond_dissociation_enthalpy_kcal_per_mol": 117.4}
{"bond": "C-H", "radicals_formed": "C#Cc1[c]c2ccc(OC(C)=O)cc2o1 + hydrogen atom ([H])", "bond_dissociation_enthalpy_kcal_per_mol": 120.8}
{"bond": "C-H", "radicals_formed": "[C]#Cc1cc2ccc(OC(C)=O)cc2o1 + hydrogen atom ([H])", "bond_dissociation_enthalpy_kcal_per_mol": 125.5}
{"bond": "C-C", "radicals_formed": "[C]#C + CC(=O)Oc1ccc2c[c]oc2c1", "bond_dissociation_enthalpy_kcal_per_mol": 146.4}